# Bonds broken and formed (calculated, isolated molecules, 298.15 K, bond dissociation enthalpies in kJ/mol, machine-learned potential, ±2 kJ/mol)

N#CN1CCOC(F)C1 + CCl -> CF + N#CN1CCOC(Cl)C1: ΔH 27 kJ/mol
  broken: F-C in N#CN1CCOC(F)C1 488, C-Cl in CCl 350
  formed: F-C in CF 461, C-Cl in N#CN1CCOC(Cl)C1 350

CC(=O)NCOCC=O + N -> NCOCC=O + CC(N)=O: ΔH 22 kJ/mol
  broken: C-N in CC(=O)NCOCC=O 410, N-H in N 449
  formed: C-N in NCOCC=O 370, N-H in CC(N)=O 467

COC(=O)C(F)Cl + C -> COC(=O)C(C)Cl + F: ΔH -55 kJ/mol
  broken: C-F in COC(=O)C(F)Cl 424, C-H in C 438
  formed: C-C in COC(=O)C(C)Cl 347, F-H in F 570

CC(C)c1ccc2c(C3CC3)c[nH]c2c1 + ClCl -> ClC1CC1 + CC(C)c1ccc2c(Cl)c[nH]c2c1: ΔH -70 kJ/mol
  broken: C-C in CC(C)c1ccc2c(C3CC3)c[nH]c2c1 499, Cl-Cl in ClCl 242
  formed: C-Cl in ClC1CC1 384, C-Cl in CC(C)c1ccc2c(Cl)c[nH]c2c1 427

CN(C)CC=CC(=O)CC(C)(C)C + C -> CC(=O)C=CCN(C)C + CC(C)(C)C: ΔH 3 kJ/mol
  broken: C-C in CN(C)CC=CC(=O)CC(C)(C)C 347, C-H in C 438
  formed: C-C in CC(=O)C=CCN(C)C 353, C-H in CC(C)(C)C 429